Bonds broken and formed, calculated (isolated molecules, 298.15 K, bond dissociation enthalpies in kJ/mol, machine-learned potential, ±2 kJ/mol)

COC=Cc1ccc(F)cc1 + O -> COO + C=Cc1ccc(F)cc1: ΔH 266.6 kJ/mol
  broken: O-C in COC=Cc1ccc(F)cc1 418.5, O-H in O 496.4
  formed: O-O in COO 184.3, C-H in C=Cc1ccc(F)cc1 464.0

COC=Cc1ccc([N+](=O)[O-])cc1 + S -> O=[N+]([O-])c1ccc(S)cc1 + C=COC: ΔH 33.6 kJ/mol
  broken: C-C in COC=Cc1ccc([N+](=O)[O-])cc1 495.4, S-H in S 380.5
  formed: C-S in O=[N+]([O-])c1ccc(S)cc1 369.8, C-H in C=COC 472.5

COCC=CBr + OO -> OCC=CBr + COO: ΔH -10.1 kJ/mol
  broken: C-O in COCC=CBr 288.8, O-O in OO 209.5
  formed: C-O in OCC=CBr 324.1, O-O in COO 184.3

COCC=CC(F)(F)F + O -> OC=CC(F)(F)F + COC: ΔH 43.6 kJ/mol
  broken: C-C in COCC=CC(F)(F)F 418.4, O-H in O 496.4
  formed: C-O in OC=CC(F)(F)F 469.2, C-H in COC 402.0

COCC=CC(N)=O + F -> NC(=O)C=CF + COC: ΔH 62.1 kJ/mol
  broken: C-C in COCC=CC(N)=O 411.8, F-H in F 570.3
  formed: C-F in NC(=O)C=CF 518.0, C-H in COC 402.0